Geometry and vibrations (calculated, gas phase, Å, at the energy minimum)

C[C@@]1(Cc2ccnnc2)CNCS[C@@H]1/C=N\c1cc[nH]c1, C15H19N5S:

40
C15H19N5S
C 1.976 3.410 -0.320
C -0.813 -0.316 0.589
C 0.392 0.372 -0.103
H 2.157 -0.309 -1.169
N -1.064 2.174 -1.007
C -2.320 1.644 -0.513
C -0.421 -1.114 1.803
H -3.034 2.452 -0.365
H -0.508 -5.088 1.405
H -1.260 -0.989 -0.146
C -2.733 -2.771 0.577
H -2.404 -5.874 -0.050
N 4.292 3.565 -0.953
C -0.131 1.105 -1.343
H 0.711 1.540 -1.882
S -2.105 0.863 1.101
H 0.192 -0.597 2.537
C 2.197 2.157 0.218
C 3.061 4.068 -0.893
H -1.244 2.734 -1.831
H -3.228 -1.815 0.584
H -2.759 0.900 -1.190
N 4.520 2.363 -0.423
N -2.312 -4.926 0.261
H 0.809 -1.448 -1.203
C -3.196 -3.919 -0.017
H -4.080 -4.099 -0.600
H 2.952 5.052 -1.328
C -1.517 -3.110 1.250
H 1.554 0.762 1.671
H -0.592 0.353 -2.003
C 1.341 -0.727 -0.580
C 1.112 1.342 0.859
H 0.372 2.013 1.292
H 3.790 0.736 0.556
H 1.770 -1.270 0.263
H 0.993 3.859 -0.298
C 3.516 1.696 0.138
N -0.685 -2.334 2.067
C -1.300 -4.456 1.049

Vibrational wavenumbers, cm⁻¹: 18, 31, 41, 58, 75, 92, 108, 139, 157, 166, 240, 246, 251, 263, 282, 321, 345, 354, 383, 387, 427, 446, 460, 480, 503, 524, 556, 591, 629, 642, 660, 676, 682, 696, 716, 763, 776, 783, 822, 853, 868, 876, 886, 897, 898, 914, 932, 948, 961, 966, 983, 1001, 1005, 1015, 1026, 1072, 1075, 1090, 1095, 1118, 1136, 1158, 1162, 1176, 1181, 1201, 1228, 1255, 1259, 1272, 1278, 1291, 1302, 1312, 1313, 1355, 1363, 1397, 1404, 1409, 1416, 1440, 1475, 1477, 1481, 1485, 1491, 1501, 1503, 1511, 1526, 1594, 1595, 1633, 1682, 2940, 2960, 3029, 3052, 3055, 3085, 3105, 3110, 3111, 3113, 3124, 3170, 3184, 3200, 3243, 3273, 3278, 3517, 3698
Zero-point energy: 8.975 eV
Entropy at 298.15 K (vibrations below 60 cm^-1 counted as 60): 586.2 J/(mol K)
Rotational constants (GHz): 0.615, 0.152, 0.135

C[C@@]1(Cc2ccnnc2)CNCS[C@H]1/C=N/c1cc[nH]c1, C15H19N5S:

40
C15H19N5S
N 3.455 -2.489 -2.101
H -2.964 -2.241 -2.472
C -5.101 0.025 -1.519
C -0.036 -0.115 1.183
C 3.335 -0.296 -1.429
N 4.061 -1.331 -1.839
C -1.391 0.008 0.555
N -4.722 -1.026 -2.312
H -6.068 0.481 -1.627
C -3.461 -1.426 -1.977
C 1.328 -1.514 -1.530
H 2.727 -0.091 1.243
H -0.028 2.495 2.024
C 1.948 -0.314 -1.239
H 0.256 -1.633 -1.428
H 1.710 -3.534 -2.192
H -4.082 1.085 0.084
C -3.021 -0.617 -0.953
C 0.935 1.013 0.750
C 2.271 0.868 1.501
H 2.950 1.650 1.152
C 1.212 0.910 -0.771
H -5.288 -1.444 -3.025
H 0.388 -1.078 0.895
H 3.903 0.609 -1.246
H 1.857 1.824 3.261
C 1.422 -0.134 3.508
H 0.260 0.976 -1.299
C -4.071 0.310 -0.662
H -0.499 2.590 0.329
H -2.041 0.796 0.946
C 0.336 2.396 1.003
H 1.400 -0.067 4.593
H 1.089 3.166 0.825
H 1.870 -1.087 3.225
H 1.795 1.792 -1.050
N -1.751 -0.774 -0.385
C 2.135 -2.568 -1.954
N 2.212 0.928 2.952
S -0.330 -0.145 2.985

Vibrational wavenumbers, cm⁻¹: 21, 38, 40, 50, 69, 89, 99, 130, 148, 185, 207, 235, 254, 273, 290, 310, 324, 364, 381, 387, 388, 416, 431, 476, 485, 498, 556, 598, 637, 639, 654, 680, 686, 698, 704, 746, 776, 798, 818, 835, 847, 858, 875, 894, 896, 906, 935, 958, 969, 979, 986, 991, 1015, 1023, 1049, 1073, 1080, 1096, 1114, 1126, 1154, 1155, 1157, 1167, 1183, 1199, 1230, 1234, 1256, 1276, 1294, 1304, 1308, 1315, 1319, 1353, 1375, 1381, 1389, 1413, 1414, 1423, 1471, 1474, 1483, 1485, 1488, 1499, 1504, 1518, 1534, 1594, 1604, 1633, 1680, 3026, 3029, 3032, 3052, 3056, 3072, 3077, 3084, 3100, 3120, 3127, 3166, 3175, 3192, 3253, 3274, 3276, 3529, 3696
Zero-point energy: 8.969 eV
Entropy at 298.15 K (vibrations below 60 cm^-1 counted as 60): 592.0 J/(mol K)
Rotational constants (GHz): 0.342, 0.208, 0.148

C[C@@]1(Cc2ccnnc2)CNCS[C@H]1/C=N\c1cc[nH]c1, C15H19N5S:

40
C15H19N5S
C 1.033 0.018 -3.096
C 0.079 1.823 2.657
H 0.090 -3.084 -1.778
H 1.323 3.856 0.372
C 1.401 -0.061 0.599
N 1.763 1.117 0.925
H 2.165 -0.680 0.136
H -1.354 -1.098 -2.341
C -1.333 -2.593 2.269
S 0.306 -1.791 2.260
H 0.878 -3.179 -0.195
C 1.922 0.977 -3.575
C 0.182 1.759 -1.772
H -2.147 -2.735 -0.949
N 1.932 2.246 -3.177
C 0.122 0.410 -2.135
H 1.059 -0.992 -3.482
C -0.063 3.986 2.071
H -0.412 5.000 2.134
H -2.520 -1.483 0.227
C -0.466 -1.493 -0.435
C 0.896 2.017 1.559
H -0.500 2.161 -1.031
N -1.710 -3.197 1.022
H -0.677 0.045 1.070
H -1.080 -3.954 0.792
N 1.042 2.641 -2.267
H -0.080 0.950 3.265
C 0.545 -2.498 -0.977
H 1.430 -2.011 -1.383
H 2.662 0.729 -4.323
H -1.715 0.118 -1.129
H -1.096 3.202 3.737
C -1.772 -2.230 -0.057
H -2.082 -1.846 2.534
C 0.812 3.392 1.198
H -1.290 -3.340 3.059
C -0.912 -0.502 -1.538
N -0.491 3.033 2.957
C 0.058 -0.718 0.799

Vibrational wavenumbers, cm⁻¹: 30, 45, 56, 67, 75, 79, 116, 142, 149, 196, 217, 239, 267, 271, 291, 313, 322, 355, 371, 385, 413, 434, 455, 466, 506, 523, 584, 598, 632, 635, 647, 680, 687, 700, 714, 760, 775, 779, 813, 822, 840, 874, 876, 891, 898, 900, 920, 957, 960, 965, 978, 989, 997, 1016, 1050, 1071, 1074, 1087, 1096, 1115, 1151, 1159, 1161, 1173, 1184, 1190, 1218, 1230, 1260, 1272, 1288, 1298, 1307, 1318, 1328, 1354, 1374, 1386, 1407, 1412, 1423, 1429, 1469, 1474, 1479, 1484, 1489, 1498, 1505, 1523, 1525, 1586, 1597, 1633, 1684, 3014, 3020, 3033, 3036, 3051, 3066, 3075, 3108, 3118, 3124, 3131, 3167, 3183, 3198, 3254, 3259, 3276, 3531, 3695
Zero-point energy: 8.975 eV
Entropy at 298.15 K (vibrations below 60 cm^-1 counted as 60): 585.0 J/(mol K)
Rotational constants (GHz): 0.350, 0.283, 0.180